Conformers, computed (gas phase, atoms numbered as in the SMILES, hydrogens last, from a machine-learned potential, ±0.1 kcal/mol)

CC[C@H]1CCCS[C@@H](C(=O)CN2CCCC2)C1

conformer,shape,relative energy (kcal/mol)
1,C1-C2-C3-C4 168°; S7-C8-C9-O10 92°; C8-C9-C11-N12 171°; C9-C11-N12-C13 -68°,0.00
2,C1-C2-C3-C4 -60°; S7-C8-C9-O10 -139°; C8-C9-C11-N12 56°; C9-C11-N12-C13 76°,0.17
3,C1-C2-C3-C4 67°; S7-C8-C9-O10 -140°; C8-C9-C11-N12 56°; C9-C11-N12-C13 -165°,0.22
4,C1-C2-C3-C4 171°; S7-C8-C9-O10 103°; C8-C9-C11-N12 -44°; C9-C11-N12-C13 173°,0.45
5,C1-C2-C3-C4 -63°; S7-C8-C9-O10 100°; C8-C9-C11-N12 -48°; C9-C11-N12-C13 -68°,0.49

Cc1ccccc1/C(F)=C/c1cc[nH]c1

conformer,shape,relative energy (kcal/mol)
1,C6-C7-C8-F9 -134°; C8-C10-C11-C12 -177°,0.00
2,C6-C7-C8-F9 -134°; C8-C10-C11-C12 2°,0.28
3,C6-C7-C8-F9 -32°; C8-C10-C11-C12 179°,0.42